**Bond dissociation enthalpy by substituent (calculated, gas phase, 298.15 K, machine-learned potential, ±3 kJ/mol)**

substituent	molecule	product	bond dissociation enthalpy (kJ/mol)
formyl	COP(=O)(O)OCC=O	COP([O])(=O)O + [CH2]C=O	360.1
acetoxy	COP(=O)(O)OCOC(C)=O	COP([O])(=O)O + [CH2]OC(C)=O	403.1
aminomethyl	COP(=O)(O)OCCN	COP([O])(=O)O + [CH2]CN	411.4
4-cyanophenyl	COP(=O)(O)OCc1ccc(C#N)cc1	COP([O])(=O)O + [CH2]c1ccc(C#N)cc1	330.8
4-(trifluoromethyl)phenyl	COP(=O)(O)OCc1ccc(C(F)(F)F)cc1	COP([O])(=O)O + [CH2]c1ccc(C(F)(F)F)cc1	333.7
tert-butyl	COP(=O)(O)OCC(C)(C)C	COP([O])(=O)O + [CH2]C(C)(C)C	395.4
2-thienyl	COP(=O)(O)OCc1cccs1	COP([O])(=O)O + [CH2]c1cccs1	325.1
dimethylphosphino	COP(=O)(O)OCP(C)C	COP([O])(=O)O + [CH2]P(C)C	360.6
hydroxymethyl	COP(=O)(O)OCCO	COP([O])(=O)O + [CH2]CO	407.4
4-methoxyphenyl	COc1ccc(COP(=O)(O)OC)cc1	[CH2]c1ccc(OC)cc1 + COP([O])(=O)O	336.5
difluoromethyl	COP(=O)(O)OCC(F)F	COP([O])(=O)O + [CH2]C(F)F	387.0
benzyl	COP(=O)(O)OCCc1ccccc1	COP([O])(=O)O + [CH2]Cc1ccccc1	396.6
trifluoromethyl	COP(=O)(O)OCC(F)(F)F	COP([O])(=O)O + [CH2]C(F)(F)F	381.1
nitro	COP(=O)(O)OC[N+](=O)[O-]	COP([O])(=O)O + [CH2][N+](=O)[O-]	389.2
cyclobutyl	COP(=O)(O)OCC1CCC1	COP([O])(=O)O + [CH2]C1CCC1	385.9
4-pyridyl	COP(=O)(O)OCc1ccncc1	COP([O])(=O)O + [CH2]c1ccncc1	335.7
isopropyl	COP(=O)(O)OCC(C)C	COP([O])(=O)O + [CH2]C(C)C	392.2
phenoxy	COP(=O)(O)OCOc1ccccc1	COP([O])(=O)O + [CH2]Oc1ccccc1	394.8
propynyl	CC#CCOP(=O)(O)OC	[CH2]C#CC + COP([O])(=O)O	326.5
dihydroxyboryl	COP(=O)(O)OCB(O)O	COP([O])(=O)O + [CH2]B(O)O	366.3

substituent	molecule	product	bond dissociation enthalpy (kJ/mol)
4-fluorophenyl	COC(=O)C(O)(C#N)Cc1ccc(F)cc1	COC(=O)C([O])(C#N)Cc1ccc(F)cc1 + [H]	467.7
carboxymethyl	COC(=O)C(O)(C#N)CCC(=O)O	COC(=O)C([O])(C#N)CCC(=O)O + [H]	468.8
ethyl	CCCC(O)(C#N)C(=O)OC	CCCC([O])(C#N)C(=O)OC + [H]	467.0
H	COC(=O)C(C)(O)C#N	COC(=O)C(C)([O])C#N + [H]	468.9
chloro	COC(=O)C(O)(C#N)CCl	COC(=O)C([O])(C#N)CCl + [H]	476.4
tert-butyl	COC(=O)C(O)(C#N)CC(C)(C)C	COC(=O)C([O])(C#N)CC(C)(C)C + [H]	461.7

substituent	molecule	product	bond dissociation enthalpy (kJ/mol)
dimethylamino	COCNS(=O)(=O)c1cccc(N(C)C)c1	COCN[S](=O)=O + CN(C)c1c[c]ccc1	358.6
hydroxymethyl	COCNS(=O)(=O)c1cccc(CO)c1	COCN[S](=O)=O + OCc1c[c]ccc1	354.2
methoxy	COCNS(=O)(=O)c1cccc(OC)c1	COCN[S](=O)=O + COc1c[c]ccc1	356.1
ethyl	CCc1cccc(S(=O)(=O)NCOC)c1	CCc1c[c]ccc1 + COCN[S](=O)=O	356.3
formyl	COCNS(=O)(=O)c1cccc(C=O)c1	COCN[S](=O)=O + O=Cc1c[c]ccc1	353.1
methylthio	COCNS(=O)(=O)c1cccc(SC)c1	COCN[S](=O)=O + CSc1c[c]ccc1	355.9
cyano	COCNS(=O)(=O)c1cccc(C#N)c1	COCN[S](=O)=O + N#Cc1c[c]ccc1	354.1
acetyl	COCNS(=O)(=O)c1cccc(C(C)=O)c1	COCN[S](=O)=O + CC(=O)c1c[c]ccc1	355.2
bromo	COCNS(=O)(=O)c1cccc(Br)c1	COCN[S](=O)=O + Brc1c[c]ccc1	355.0
methyl	COCNS(=O)(=O)c1cccc(C)c1	COCN[S](=O)=O + Cc1c[c]ccc1	359.0
methylsulfonyl	COCNS(=O)(=O)c1cccc(S(C)(=O)=O)c1	COCN[S](=O)=O + CS(=O)(=O)c1c[c]ccc1	358.4
hydroxy	COCNS(=O)(=O)c1cccc(O)c1	COCN[S](=O)=O + Oc1c[c]ccc1	355.0
ethynyl	C#Cc1cccc(S(=O)(=O)NCOC)c1	C#Cc1c[c]ccc1 + COCN[S](=O)=O	356.6
amino	COCNS(=O)(=O)c1cccc(N)c1	COCN[S](=O)=O + Nc1c[c]ccc1	359.3
fluoro	COCNS(=O)(=O)c1cccc(F)c1	COCN[S](=O)=O + Fc1c[c]ccc1	354.9
carboxy	COCNS(=O)(=O)c1cccc(C(=O)O)c1	COCN[S](=O)=O + O=C(O)c1c[c]ccc1	356.1
nitro	COCNS(=O)(=O)c1cccc([N+](=O)[O-])c1	COCN[S](=O)=O + O=[N+]([O-])c1c[c]ccc1	354.0
carbamoyl	COCNS(=O)(=O)c1cccc(C(N)=O)c1	COCN[S](=O)=O + NC(=O)c1c[c]ccc1	356.4
methoxycarbonyl	COCNS(=O)(=O)c1cccc(C(=O)OC)c1	COCN[S](=O)=O + COC(=O)c1c[c]ccc1	357.5
H	COCNS(=O)(=O)c1ccccc1	COCN[S](=O)=O + [c]1ccccc1	357.7